**Geometry (computed, isolated molecules, Å, at the energy minimum)**

CN(C)[C@@H]1CCCC[C@](C)(/N=N/c2cocn2)C1, C13H22N4O

40
CN(C)[C@@H]1CCCC[C@](C)(/N=N/c2cocn2)C1 C13H22N4O
H 2.208 -1.503 2.324
H 1.327 -2.670 -0.994
C -5.384 0.266 -2.110
N -4.352 0.252 -1.343
C -3.924 1.323 -3.264
C -0.470 1.490 1.271
H 0.445 2.028 1.533
C -0.355 1.022 -0.188
H -0.355 -1.124 -0.117
C 3.965 -1.107 0.311
H 1.358 2.206 -0.687
H 0.680 -2.050 1.660
N 2.645 -1.208 -0.279
N -2.070 1.218 -1.699
H 4.699 -1.506 -0.388
H 2.340 -3.230 0.351
C 0.326 2.096 -1.021
H -0.178 3.055 -0.905
H 0.328 1.838 -2.076
H -3.547 1.859 -4.113
H 4.071 -1.659 1.257
H 1.234 0.540 3.158
O -5.215 0.894 -3.301
H -6.355 -0.155 -1.925
C 2.317 -2.596 -0.548
H 4.204 -0.060 0.497
C 1.621 -0.502 0.502
H 0.626 -0.434 -1.402
H 2.052 0.485 0.700
C -3.392 0.937 -2.080
H -1.241 0.853 3.161
C 0.357 -0.329 -0.349
H -1.409 -0.348 1.905
H 3.039 -2.999 -1.258
C 1.287 -1.160 1.847
N -1.752 0.739 -0.596
C 0.554 -0.252 2.831
C -0.726 0.401 2.312
H -1.275 2.229 1.299
H 0.317 -0.838 3.722

Rotational constants (GHz): 0.811, 0.193, 0.180

CN(C)[C@@H]1CCCC[C@@H](NC(=O)N[C@@H]2CC[C@H](N)OC2)CC1, C16H32N4O2

54
CN(C)[C@@H]1CCCC[C@@H](NC(=O)N[C@@H]2CC[C@H](N)OC2)CC1 C16H32N4O2
H 4.303 -0.411 2.242
N -2.392 -0.906 0.226
H 3.790 1.487 -0.866
C 3.787 0.116 1.434
O -2.999 -0.832 -2.541
H 2.424 0.956 2.851
N -2.609 -2.659 -3.963
C -2.083 -1.320 1.494
C -3.854 -0.263 -1.559
H -2.634 -2.027 -4.752
C 0.322 -0.681 1.097
H -4.003 -3.079 0.385
C 2.715 4.460 0.171
H 1.894 3.016 1.916
H 0.333 1.040 2.388
C 1.645 -1.329 1.516
H 1.499 -2.403 1.397
H 2.576 4.930 1.143
H -3.713 -4.059 -1.962
C -4.148 -2.495 -0.522
H -4.453 -2.089 -3.255
H -5.214 -2.524 -0.762
H -2.296 -3.180 -1.406
H 0.217 -0.869 0.023
C -3.755 -1.041 -0.260
C 0.186 0.830 1.325
H 1.766 4.517 -0.385
C -3.348 -3.071 -1.687
H -1.678 -0.945 -0.480
H 2.644 2.581 -1.658
C 2.309 2.301 1.199
H -4.891 -0.269 -1.915
H -0.599 -1.557 2.772
H -0.854 1.078 1.109
C 1.101 1.707 0.459
C -3.418 -2.161 -2.900
N -0.740 -1.407 1.785
H -1.647 -2.738 -3.662
H 1.804 -1.160 2.586
C 3.097 1.319 2.070
H 4.322 3.076 -1.405
C 3.492 2.528 -0.960
H 3.492 -1.780 0.518
H 3.857 1.911 2.581
H -4.417 -0.609 0.488
N 3.199 3.102 0.343
C 2.887 -0.896 0.723
O -2.940 -1.606 2.317
H -3.531 0.767 -1.427
H 4.572 0.450 0.754
H 2.582 -0.521 -0.255
H 0.520 2.542 0.060
H 3.456 5.037 -0.382
H 1.426 1.137 -0.410

Rotational constants (GHz): 0.430, 0.129, 0.118

CN(C)[C@@H]1CCCC[C@@H](NC(=O)N[C@H]2CC[C@H](N)OC2)CC1, C16H32N4O2

54
CN(C)[C@@H]1CCCC[C@@H](NC(=O)N[C@H]2CC[C@H](N)OC2)CC1 C16H32N4O2
H -1.954 0.303 1.215
C -0.708 0.225 -0.487
N 7.140 1.234 3.642
C -0.650 0.750 -1.924
H -5.895 -3.591 -0.042
H 4.360 3.463 0.757
H -0.268 -0.770 -0.448
H -4.714 -3.970 -1.299
N 0.165 1.039 0.356
H -0.096 2.009 0.442
C -3.784 -1.263 -1.273
H -7.039 -2.065 -1.509
H -3.758 -1.814 -3.348
H -4.067 -0.246 -1.557
H 7.657 0.841 2.865
C -4.947 -3.278 -0.478
C 3.787 0.550 2.492
C 5.804 1.525 3.230
H 7.129 0.538 4.375
H 6.385 2.124 1.275
H 6.276 3.451 2.432
H 1.771 2.357 1.637
H -0.818 1.832 -1.896
C 5.792 2.534 2.097
H -5.889 -2.374 -2.815
C -2.104 0.164 0.144
H -6.153 -0.718 -2.231
H 3.820 3.322 2.425
H -2.624 0.553 -2.747
C -1.635 0.125 -2.910
H 4.106 1.029 0.439
O 5.143 0.324 2.823
H -2.714 1.008 -0.195
H -2.197 -1.991 0.032
N -5.061 -1.894 -0.898
H 3.351 -0.416 2.249
H 5.258 1.931 4.092
H -1.410 -1.852 -3.775
C 3.655 1.504 1.309
N 2.265 1.767 0.986
C -2.890 -1.147 -0.031
C -6.078 -1.761 -1.922
C -3.107 -1.933 -2.478
H -3.563 -1.228 0.823
H -4.177 -3.380 0.285
H -0.997 -1.776 -2.092
H -3.032 -3.007 -2.290
C 1.517 0.785 0.369
C 4.369 2.808 1.627
H 0.374 0.599 -2.274
O 2.016 -0.216 -0.113
C -1.715 -1.408 -2.826
H -1.348 0.432 -3.916
H 3.253 0.975 3.356

Rotational constants (GHz): 0.861, 0.079, 0.077